Distorted molecules: calculated positions (bohr) and forces (hartree/bohr, ±0.00018); atoms in the order of the SMILES, hydrogens last

## CC#CC[C@H](C#N)CC(=O)O

Energy above the relaxed shape: 0.0145 hartree

{"atoms": ["C", "C", "C", "C", "C", "C", "N", "C", "C", "O", "O", "H", "H", "H", "H", "H", "H", "H", "H", "H"],
 "positions": [[-4.536, 0.601, 4.828], [-2.862, 1.367, 2.823], [-1.485, 1.978, 1.115], [0.21, 2.642, -1.124], [0.559, 0.45, -2.87], [-1.762, -0.115, -4.164], [-3.667, -0.559, -5.294], [1.524, -1.948, -1.635], [4.168, -1.596, -0.684], [5.59, 0.078, -1.233], [4.974, -3.608, 0.712], [-6.51, 0.345, 4.097], [-4.612, 2.122, 6.272], [-3.938, -1.127, 5.705], [-0.497, 4.316, -2.064], [2.058, 3.136, -0.294], [1.998, 1.126, -4.343], [0.362, -2.501, 0.001], [1.508, -3.591, -2.939], [6.636, -3.305, 1.17]],
 "forces": [[-0.0285, 0.0175, 0.0069], [0.007, -0.0007, -0.01], [0.0148, 0.0092, -0.0283], [-0.0056, 0.0054, 0.059], [0.0283, 0.0038, -0.0306], [-0.0804, -0.0171, -0.0523], [0.064, 0.0143, 0.0393], [0.0009, -0.0107, 0.0119], [0.0186, -0.0237, -0.0026], [-0.0013, 0.0117, 0.0003], [-0.0528, -0.001, -0.0127], [0.0182, 0.0013, 0.0064], [-0.0003, -0.0117, -0.0065], [0.003, -0.0076, 0.0044], [-0.0031, -0.0003, -0.0041], [-0.006, -0.0009, -0.0071], [-0.0188, -0.0134, 0.0174], [0.0, 0.0033, -0.007], [0.0014, 0.0115, 0.0059], [0.0407, 0.0091, 0.0096]]}

Bond to hydrogen, length, relaxed length, force on H away from its neighbour:
C1–H12 2.121 2.056 -0.0193
C1–H13 2.099 2.056 -0.0129
C1–H14 2.028 2.056 0.0093
C4–H15 2.046 2.059 0.0027
C4–H16 2.085 2.059 -0.0084
C5–H17 2.167 2.061 -0.0285
C8–H18 2.081 2.058 -0.0064
C8–H19 2.098 2.062 -0.0127
O11–H20 1.750 1.826 0.0427

## Oc1cc(Cc2ccccc2)ccn1

Energy above the relaxed shape: 0.4044 hartree

{"atoms": ["O", "C", "C", "C", "C", "C", "C", "C", "C", "C", "C", "C", "C", "N", "H", "H", "H", "H", "H", "H", "H", "H", "H", "H", "H"],
 "positions": [[5.843, -2.115, 6.161], [3.835, -2.002, 4.783], [3.723, -1.853, 2.178], [1.571, -2.026, 0.823], [1.459, -1.602, -2.162], [-0.559, 0.709, -2.539], [-2.674, 0.031, -4.209], [-4.049, 1.815, -4.624], [-3.639, 4.459, -4.099], [-1.282, 4.763, -2.51], [-0.125, 2.94, -1.92], [-1.042, -2.448, 2.432], [-0.726, -2.695, 5.013], [1.239, -2.475, 6.253], [5.589, -1.649, 7.776], [5.414, -1.099, 1.342], [3.174, -1.401, -2.676], [0.704, -3.21, -2.518], [-3.223, -1.888, -4.736], [-6.114, 1.272, -5.685], [-5.143, 5.92, -4.254], [-1.102, 6.602, -2.306], [1.66, 3.285, -0.697], [-2.642, -2.915, 1.595], [-1.927, -3.191, 5.862]],
 "forces": [[0.047, -0.0107, -0.064], [-0.1453, -0.028, 0.0294], [0.0389, 0.0212, 0.0242], [-0.1165, 0.0015, 0.0179], [-0.1087, 0.1052, 0.1422], [-0.0026, -0.244, -0.0937], [0.1588, -0.1461, 0.0864], [-0.2343, 0.1898, -0.0969], [0.0375, -0.0392, 0.0456], [-0.2579, 0.1851, -0.1507], [0.241, -0.0693, 0.1564], [0.1637, 0.0219, -0.0306], [0.2187, 0.1049, -0.2682], [0.1995, 0.0252, 0.0295], [-0.0199, 0.0166, 0.0725], [0.0097, -0.0085, -0.011], [0.1174, 0.0223, -0.0489], [-0.0516, -0.1027, -0.0512], [0.0131, 0.0047, 0.0044], [0.0557, 0.0212, 0.0255], [0.0201, -0.0134, -0.005], [0.03, 0.0819, 0.0291], [-0.0253, -0.0089, -0.0174], [-0.0708, -0.0143, -0.0418], [-0.3183, -0.1164, 0.2162]]}

Bond to hydrogen, length, relaxed length, force on H away from its neighbour:
O1–H15 1.700 1.821 0.0764
C3–H16 2.031 2.043 0.0094
C5–H17 1.802 2.063 0.1282
C5–H18 1.812 2.062 0.1227
C7–H19 2.064 2.046 -0.0090
C8–H20 2.384 2.041 -0.0644
C9–H21 2.103 2.043 -0.0233
C10–H22 1.859 2.043 0.0871
C11–H23 2.191 2.046 -0.0317
C12–H24 1.865 2.043 0.0831
C13–H25 1.552 2.044 0.4017

## C=C[C@H](N/C=C/[C@H]1CO1)c1ccc([N+](=O)[O-])cc1

Energy above the relaxed shape: 0.0175 hartree

{"atoms": ["C", "C", "C", "N", "C", "C", "C", "C", "O", "C", "C", "C", "C", "N", "O", "O", "C", "C", "H", "H", "H", "H", "H", "H", "H", "H", "H", "H", "H", "H", "H", "H"],
 "positions": [[-5.167, 2.366, -5.227], [-4.108, 0.495, -3.919], [-1.563, 0.687, -2.677], [0.098, -1.205, -3.758], [2.687, -1.022, -3.363], [3.853, 0.444, -1.661], [6.625, 0.339, -1.306], [7.888, -1.872, -0.206], [7.99, -1.387, -2.865], [-1.863, 0.337, 0.156], [-2.523, 2.41, 1.644], [-2.889, 2.149, 4.226], [-2.538, -0.397, 5.175], [-2.96, -0.527, 8.02], [-3.509, 1.356, 9.238], [-2.699, -2.643, 8.91], [-1.94, -2.325, 3.861], [-1.574, -2.024, 1.28], [-4.214, 4.159, -5.473], [-7.009, 2.151, -6.078], [-5.082, -1.292, -3.676], [-0.806, 2.593, -3.003], [-0.362, -1.664, -5.545], [3.81, -2.269, -4.533], [2.826, 1.726, -0.445], [7.563, 2.148, -1.072], [9.671, -1.652, 0.776], [6.732, -3.473, 0.327], [-2.75, 4.247, 0.772], [-3.388, 3.729, 5.411], [-1.717, -4.134, 4.772], [-1.03, -3.616, 0.122]],
 "forces": [[0.0006, -0.0007, 0.0005], [-0.0006, 0.0008, -0.0007], [0.0005, -0.0002, 0.0004], [0.0001, -0.0002, -0.0004], [-0.0003, 0.0, -0.0001], [0.0004, 0.0, -0.0001], [0.0, 0.0003, 0.0001], [0.0004, 0.0005, 0.0001], [-0.0002, -0.0001, 0.0001], [0.0026, -0.0136, -0.0006], [-0.0038, 0.0082, 0.0118], [0.0093, -0.0356, -0.014], [-0.0432, 0.1505, 0.0834], [0.0055, -0.0186, -0.0125], [0.0022, -0.0028, -0.0108], [-0.0009, 0.0, 0.0058], [0.0251, -0.0878, -0.0455], [0.0018, 0.0056, -0.0186], [-0.0001, -0.0001, 0.0], [-0.0002, 0.0002, 0.0], [0.0, 0.0, 0.0], [0.0, 0.0001, 0.0], [0.0001, 0.0001, 0.0001], [-0.0001, 0.0001, 0.0001], [0.0, -0.0001, -0.0001], [-0.0002, -0.0003, -0.0001], [-0.0002, -0.0002, -0.0002], [0.0, -0.0002, 0.0], [0.0001, 0.0001, -0.0006], [0.0003, -0.0045, 0.0029], [0.0005, -0.002, -0.0011], [0.0, 0.0005, -0.0001]]}

Bond to hydrogen, length, relaxed length, force on H away from its neighbour:
C1–H19 2.045 2.045 -0.0001
C1–H20 2.040 2.040 0.0002
C2–H21 2.050 2.050 0.0000
C3–H22 2.077 2.077 0.0001
N4–H23 1.901 1.901 -0.0001
C5–H24 2.046 2.046 -0.0002
C6–H25 2.044 2.044 -0.0001
C7–H26 2.051 2.051 -0.0004
C8–H27 2.047 2.047 -0.0003
C8–H28 2.045 2.045 0.0002
C11–H29 2.046 2.046 0.0003
C12–H30 2.037 2.037 -0.0019
C17–H31 2.038 2.038 0.0013
C18–H32 2.042 2.042 -0.0003

## O/N=C(\CCl)[C@H]1CO1

Energy above the relaxed shape: 0.0440 hartree

{"atoms": ["O", "N", "C", "C", "Cl", "C", "C", "O", "H", "H", "H", "H", "H", "H"],
 "positions": [[3.908, 3.292, -0.215], [3.056, 1.074, 1.085], [1.195, 0.317, 0.026], [-0.158, 1.438, -2.275], [-2.544, 3.907, -1.252], [-0.11, -1.872, 1.223], [-2.881, -2.48, 1.287], [-1.083, -3.948, -0.512], [5.406, 3.591, 0.851], [1.173, 2.301, -3.309], [-1.413, -0.02, -3.155], [0.965, -2.7, 2.899], [-3.946, -1.116, 0.338], [-3.717, -3.567, 2.954]],
 "forces": [[0.0313, -0.0057, 0.033], [0.0862, 0.0527, 0.027], [-0.139, -0.0501, -0.049], [-0.061, -0.0316, 0.0571], [0.0238, -0.0187, -0.0059], [0.0006, -0.0595, 0.0247], [0.0539, -0.0275, 0.0034], [-0.018, 0.0472, 0.0468], [-0.0149, 0.006, -0.0191], [0.037, 0.0326, -0.0489], [0.0215, 0.0148, 0.0029], [-0.0116, 0.0131, -0.0277], [-0.0257, 0.0105, -0.0141], [0.0159, 0.0161, -0.0304]]}

Bond to hydrogen, length, relaxed length, force on H away from its neighbour:
O1–H9 1.863 1.813 -0.0219
C4–H10 1.894 2.047 0.0676
C4–H11 2.115 2.050 -0.0242
C6–H12 2.156 2.045 -0.0323
C7–H13 1.974 2.045 0.0279
C7–H14 2.159 2.044 -0.0377

## CS(=O)(=O)CC(=O)NCCN

Energy above the relaxed shape: 0.1597 hartree

{"atoms": ["C", "S", "O", "O", "C", "C", "O", "N", "C", "C", "N", "H", "H", "H", "H", "H", "H", "H", "H", "H", "H", "H", "H"],
 "positions": [[-0.578, -3.621, -4.238], [-3.067, -1.682, -2.65], [-5.241, -1.749, -4.24], [-2.723, -2.299, -0.205], [-1.645, 1.535, -2.956], [0.705, 2.036, -1.126], [2.808, 1.364, -2.096], [0.491, 2.567, 1.021], [2.353, 2.57, 2.976], [2.403, 0.115, 4.169], [-0.231, -0.425, 5.057], [1.297, -3.146, -3.306], [-1.084, -5.393, -4.234], [-0.539, -2.922, -6.095], [-3.023, 2.994, -2.555], [-1.136, 2.08, -4.93], [-1.529, 2.962, 1.529], [4.096, 2.961, 2.126], [1.924, 4.028, 4.315], [3.443, 0.051, 5.572], [2.959, -1.518, 2.924], [-1.389, -1.555, 3.415], [-0.415, -1.833, 6.491]],
 "forces": [[0.0278, 0.1214, 0.029], [0.076, 0.041, -0.1719], [-0.0154, -0.0016, 0.0176], [-0.0182, -0.0356, 0.1525], [0.0095, 0.0245, 0.0077], [0.0675, -0.1131, -0.2679], [-0.0233, 0.0151, 0.0098], [-0.1391, 0.0898, 0.2171], [-0.0025, 0.0151, -0.0113], [-0.1185, -0.0713, -0.1095], [-0.0589, -0.0655, -0.0353], [-0.0268, -0.0091, -0.0087], [-0.0273, -0.0973, 0.0076], [0.0029, 0.0072, -0.0271], [-0.0185, -0.0044, 0.0078], [0.0035, -0.0188, 0.0151], [0.0671, -0.0125, -0.0014], [0.0267, 0.0082, -0.0141], [-0.0053, 0.0065, 0.0066], [0.1051, -0.0007, 0.1379], [0.0029, 0.0244, 0.0023], [0.0479, 0.0485, 0.0599], [0.0168, 0.0284, -0.0236]]}

Bond to hydrogen, length, relaxed length, force on H away from its neighbour:
C1–H12 2.147 2.052 -0.0292
C1–H13 1.843 2.055 0.1011
C1–H14 1.985 2.052 0.0280
C5–H15 2.047 2.059 0.0108
C5–H16 2.110 2.054 -0.0181
N8–H17 2.120 1.902 -0.0666
C9–H18 1.978 2.055 0.0312
C9–H19 2.026 2.055 0.0102
C10–H20 1.748 2.059 0.1733
C10–H21 2.127 2.068 -0.0193
N11–H22 2.305 1.915 -0.0905
N11–H23 2.018 1.907 -0.0381

## C[Si](C)(C)/C=C/c1ccco1

Energy above the relaxed shape: 0.0306 hartree

{"atoms": ["C", "Si", "C", "C", "C", "C", "C", "C", "C", "C", "O", "H", "H", "H", "H", "H", "H", "H", "H", "H", "H", "H", "H", "H", "H"],
 "positions": [[-0.356, -0.426, -5.949], [0.392, -2.004, -2.878], [3.882, -2.365, -2.519], [-1.18, -5.164, -2.783], [-0.848, -0.035, -0.243], [0.606, 1.001, 1.564], [-0.308, 2.531, 3.642], [-2.638, 3.32, 4.417], [-2.25, 4.785, 6.646], [0.28, 4.783, 7.065], [1.346, 3.587, 5.48], [0.524, 1.433, -6.057], [-2.387, -0.177, -6.178], [0.323, -1.547, -7.542], [4.642, -3.515, -4.052], [4.365, -3.292, -0.743], [4.841, -0.542, -2.571], [-0.534, -6.364, -4.331], [-0.778, -6.136, -1.012], [-3.226, -4.975, -2.947], [-2.873, 0.317, -0.128], [2.637, 0.721, 1.553], [-4.407, 2.901, 3.51], [-3.657, 5.71, 7.784], [1.455, 5.615, 8.494]],
 "forces": [[0.0007, -0.0004, 0.0001], [-0.0004, 0.0006, 0.0002], [0.0002, -0.0004, -0.0001], [0.0004, -0.0001, -0.0002], [-0.0016, 0.0003, 0.0003], [0.0104, 0.0055, 0.0099], [-0.0039, 0.0156, 0.0225], [0.0, 0.004, 0.0061], [-0.0296, 0.0088, 0.0078], [-0.085, 0.0826, 0.1079], [0.1148, -0.1204, -0.1584], [0.0001, 0.0001, -0.0001], [-0.0006, 0.0001, 0.0], [0.0, 0.0, 0.0001], [-0.0001, 0.0001, 0.0001], [0.0, 0.0, 0.0001], [0.0001, 0.0001, 0.0], [0.0, 0.0002, 0.0001], [0.0, -0.0002, 0.0001], [-0.0002, 0.0, 0.0], [0.0001, -0.0001, -0.0002], [0.0004, -0.0007, -0.0009], [-0.0008, 0.0003, 0.0002], [-0.0013, -0.0005, -0.001], [-0.0036, 0.0043, 0.0056]]}

Bond to hydrogen, length, relaxed length, force on H away from its neighbour:
C1–H12 2.060 2.060 0.0001
C1–H13 2.059 2.059 0.0006
C1–H14 2.063 2.063 -0.0001
C3–H15 2.062 2.062 -0.0002
C3–H16 2.061 2.061 0.0001
C3–H17 2.061 2.061 0.0001
C4–H18 2.062 2.062 -0.0002
C4–H19 2.060 2.060 0.0002
C4–H20 2.061 2.061 0.0002
C5–H21 2.059 2.059 -0.0001
C6–H22 2.050 2.050 0.0005
C8–H23 2.032 2.032 0.0005
C9–H24 2.032 2.032 0.0001
C10–H25 2.029 2.029 0.0036